## Bonds broken and formed (calculated, isolated molecules, 298.15 K, bond dissociation enthalpies in kJ/mol, machine-learned potential, ±3 kJ/mol)

COc1ccc2c(OC)c[nH]c2c1 + chloromethane (CCl) -> dimethyl ether (COC) + COc1ccc2c(Cl)c[nH]c2c1; broken O-C in COc1ccc2c(OC)c[nH]c2c1 438.0, C-Cl in chloromethane (CCl) 349.7; formed O-C in dimethyl ether (COC) 349.5, C-Cl in COc1ccc2c(Cl)c[nH]c2c1 427.3; ΔH 787.7 - 776.8 = 10.9 kJ/mol

CS(=O)(=O)c1c[nH]c2cc(C#N)ccc12 + ammonia (N) -> N#CN + CS(=O)(=O)c1c[nH]c2ccccc12; broken C-C in CS(=O)(=O)c1c[nH]c2cc(C#N)ccc12 560.7, N-H in ammonia (N) 448.6; formed C-N in N#CN 489.3, C-H in CS(=O)(=O)c1c[nH]c2ccccc12 473.6; ΔH 1009.3 - 962.9 = 46.4 kJ/mol